**Calculated heats of reaction (isolated molecules, 298.15 K, ±3 kJ/mol)**

reaction: type; heat of reaction (kJ/mol); Gibbs energy of reaction (kJ/mol)
CC(=O)c1csc([N+](=O)[O-])n1 + [H][H] (hydrogen) = CC(O)c1csc([N+](=O)[O-])n1: hydrogenation of the C=O bond; -57.3; -20.0
CC(=O)c1csc([N+](=O)[O-])n1 + NO (hydroxylamine) = CC(=NO)c1csc([N+](=O)[O-])n1 + O (water): oxime formation; -46.6; -40.3
CC(=O)c1csc([N+](=O)[O-])n1 + CO (methanol) = COC(C)(O)c1csc([N+](=O)[O-])n1: addition of methanol to the carbonyl group; -32.8; 23.4
CC(=O)c1csc([N+](=O)[O-])n1 + O (water) = CC(O)(O)c1csc([N+](=O)[O-])n1: hydration of the carbonyl group; -12.9; 37.1